Geometry (computed, gas phase, Å, at the energy minimum)

CC(=O)CSCc1ccc(C#N)cc1, C11H11NOS

25
C11H11NOS
H 2.952 0.754 2.873
N 1.302 3.265 4.621
C 1.752 -0.402 1.517
H -0.007 0.897 -1.258
H -0.980 -1.443 -4.082
C -0.029 0.182 -2.078
H -2.724 -1.231 -3.763
H -1.750 0.103 -4.419
C -1.751 -0.753 -3.742
H 0.754 -2.610 0.237
H -1.192 1.818 2.669
H -1.561 0.040 0.977
C -0.579 0.191 1.404
C 0.901 1.393 2.873
C 0.253 -1.684 -0.043
H 2.579 -1.015 1.184
C 1.121 2.428 3.841
C -0.374 1.192 2.345
C 1.968 0.591 2.457
C -1.443 -0.274 -2.350
H 0.437 0.612 -2.964
S 0.971 -1.270 -1.660
H -0.809 -1.889 -0.164
C 0.478 -0.615 0.985
O -2.269 -0.278 -1.461

Rotational constants (GHz): 1.406, 0.298, 0.269

CC(=O)CSCc1ccc(C)cc1, C11H14OS

27
C11H14OS
H 2.182 -0.275 4.251
H -2.824 -0.363 -1.323
C -1.764 -0.235 -1.501
O -0.476 -1.082 2.770
C -2.328 1.022 -3.612
C 0.034 0.627 -2.823
C -0.848 -0.768 -0.597
H 0.839 -1.238 4.930
H 0.387 1.174 -3.688
C 1.507 -1.161 0.183
C 0.520 -0.608 -0.802
C 0.399 -0.294 3.065
H 2.341 -1.648 -0.323
H 2.011 0.247 -2.088
C 0.857 0.755 2.079
C -1.340 0.467 -2.625
H 1.034 -1.889 0.841
C 0.951 0.100 -1.925
H -1.980 1.966 -4.028
S 2.306 0.121 1.197
H -1.194 -1.294 0.283
H 1.190 1.662 2.581
H 0.801 0.538 4.979
H 0.066 0.985 1.368
C 1.104 -0.332 4.394
H -2.477 0.331 -4.443
H -3.296 1.190 -3.144

Rotational constants (GHz): 1.492, 0.371, 0.327

CC(=O)CSCc1ccccc1, C10H12OS

24
C10H12OS
H 0.346 3.579 -0.707
H -1.047 -3.239 -3.037
H 1.569 -1.038 1.834
C 1.037 -0.719 0.938
C -0.133 -3.144 -2.448
S -0.312 -1.928 0.781
H 1.707 -0.823 0.086
O 0.767 -0.940 -2.290
C 0.231 2.895 0.123
H 0.726 -3.347 -3.079
C -0.052 -1.746 -1.900
H -0.188 0.435 3.067
H -1.194 -0.314 -0.772
H -0.188 -3.866 -1.636
C -0.522 2.433 2.360
H -0.992 2.759 3.277
H -0.731 4.337 1.388
C -1.019 -1.388 -0.796
C 0.692 1.586 0.007
C -0.064 1.128 2.244
C -0.374 3.321 1.298
H 1.150 1.245 -0.912
C 0.551 0.694 1.069
H -1.962 -1.922 -0.896

Rotational constants (GHz): 1.660, 0.492, 0.419

CC(=O)NCSCB(O)O, C4H10BNO3S

20
C4H10BNO3S
C -1.431 -0.046 -0.870
H 0.883 2.748 1.590
H 1.476 -0.561 -0.930
H 0.812 3.678 0.101
H -0.617 -0.267 -1.555
O 1.111 1.142 -0.588
O 1.586 -1.518 -1.057
C 0.277 2.955 0.711
C -0.070 -1.686 0.932
N -1.122 1.194 -0.195
S -1.736 -1.436 0.240
H -0.676 3.375 1.021
H -1.850 1.631 0.340
H -2.349 0.073 -1.442
H 0.265 -0.748 1.375
B 0.904 -2.278 -0.167
C 0.134 1.682 -0.080
H 1.602 -3.902 -0.940
O 1.023 -3.636 -0.223
H -0.223 -2.402 1.738

Rotational constants (GHz): 1.682, 0.758, 0.594

CC(=O)NCSCC(N)=O, C5H10N2O2S

20
C5H10N2O2S
H 2.460 2.129 -0.402
C 0.626 1.902 0.422
C 0.088 -1.841 -2.319
N -0.943 -0.798 -0.389
O -0.005 1.947 -0.623
H -2.191 -0.074 1.100
S -0.042 -0.148 2.140
H 2.479 1.867 1.299
C -0.386 -1.939 -0.891
H -1.573 -1.730 1.324
H 0.998 -2.424 -2.424
N 1.965 2.100 0.471
H 0.483 2.111 2.567
C -1.328 -0.727 0.986
H -0.801 0.075 -0.874
H -0.671 -2.277 -2.966
C -0.042 1.621 1.749
H 0.265 -0.813 -2.630
O -0.318 -2.970 -0.248
H -1.064 1.991 1.709

Rotational constants (GHz): 1.586, 0.785, 0.616

CC(=O)NCSCN, C4H10N2OS

18
C4H10N2OS
H 0.486 0.749 2.830
C -1.122 -0.226 -1.648
H 2.290 -0.473 0.883
O -2.175 -0.832 -1.739
H -1.456 0.844 1.371
C -1.292 -0.053 0.776
S -0.367 -1.229 1.800
C -0.255 0.053 -2.850
C 0.938 -0.128 2.366
H -0.001 -0.895 -3.318
H 2.483 0.974 1.612
H 1.466 -0.688 3.142
H -0.833 0.633 -3.566
H -2.249 -0.517 0.548
H 0.295 0.603 -0.403
N -0.655 0.272 -0.468
N 1.790 0.321 1.265
H 0.656 0.593 -2.602

Rotational constants (GHz): 2.964, 0.967, 0.792